Computed effects of one substituent (isolated molecules, 298.15 K, ±0.5 kcal/mol)

Bond dissociation enthalpy

{"substituent": "mercapto", "molecule": "Sc1ccc2cccc(Cc3ccccc3)c2c1", "product": "Sc1[c]c2c(Cc3ccccc3)cccc2cc1 + [H]", "bond_dissociation_enthalpy_kcal_per_mol": 111.9}
{"substituent": "methyl", "molecule": "Cc1ccc2cccc(Cc3ccccc3)c2c1", "product": "Cc1[c]c2c(Cc3ccccc3)cccc2cc1 + [H]", "bond_dissociation_enthalpy_kcal_per_mol": 112.1}
{"substituent": "H", "molecule": "c1ccc(Cc2cccc3ccccc23)cc1", "product": "[c]1cccc2cccc(Cc3ccccc3)c12 + [H]", "bond_dissociation_enthalpy_kcal_per_mol": 112.3}
{"substituent": "amino", "molecule": "Nc1ccc2cccc(Cc3ccccc3)c2c1", "product": "Nc1[c]c2c(Cc3ccccc3)cccc2cc1 + [H]", "bond_dissociation_enthalpy_kcal_per_mol": 112.9}
{"substituent": "hydroxy", "molecule": "Oc1ccc2cccc(Cc3ccccc3)c2c1", "product": "Oc1[c]c2c(Cc3ccccc3)cccc2cc1 + [H]", "bond_dissociation_enthalpy_kcal_per_mol": 113.0}
{"substituent": "bromo", "molecule": "Brc1ccc2cccc(Cc3ccccc3)c2c1", "product": "Brc1[c]c2c(Cc3ccccc3)cccc2cc1 + [H]", "bond_dissociation_enthalpy_kcal_per_mol": 113.1}
{"substituent": "chloro", "molecule": "Clc1ccc2cccc(Cc3ccccc3)c2c1", "product": "Clc1[c]c2c(Cc3ccccc3)cccc2cc1 + [H]", "bond_dissociation_enthalpy_kcal_per_mol": 113.7}
{"substituent": "fluoro", "molecule": "Fc1ccc2cccc(Cc3ccccc3)c2c1", "product": "Fc1[c]c2c(Cc3ccccc3)cccc2cc1 + [H]", "bond_dissociation_enthalpy_kcal_per_mol": 114.9}

{"substituent": "benzyl", "molecule": "CN(C)CCCCCCc1ccccc1", "product": "CN(C)[CH]CCCCCc1ccccc1 + [H]", "bond_dissociation_enthalpy_kcal_per_mol": 91.0}
{"substituent": "methylthio", "molecule": "CSCCCCCN(C)C", "product": "CSCCCC[CH]N(C)C + [H]", "bond_dissociation_enthalpy_kcal_per_mol": 91.7}
{"substituent": "phenyl", "molecule": "CN(C)CCCCCc1ccccc1", "product": "CN(C)[CH]CCCCc1ccccc1 + [H]", "bond_dissociation_enthalpy_kcal_per_mol": 91.9}
{"substituent": "bromo", "molecule": "CN(C)CCCCCBr", "product": "CN(C)[CH]CCCCBr + [H]", "bond_dissociation_enthalpy_kcal_per_mol": 91.9}
{"substituent": "vinyl", "molecule": "C=CCCCCCN(C)C", "product": "C=CCCCC[CH]N(C)C + [H]", "bond_dissociation_enthalpy_kcal_per_mol": 91.9}
{"substituent": "trifluoromethyl", "molecule": "CN(C)CCCCCC(F)(F)F", "product": "CN(C)[CH]CCCCC(F)(F)F + [H]", "bond_dissociation_enthalpy_kcal_per_mol": 92.0}
{"substituent": "tert-butyl", "molecule": "CN(C)CCCCCC(C)(C)C", "product": "CN(C)[CH]CCCCC(C)(C)C + [H]", "bond_dissociation_enthalpy_kcal_per_mol": 92.0}
{"substituent": "isopropyl", "molecule": "CC(C)CCCCCN(C)C", "product": "CC(C)CCCC[CH]N(C)C + [H]", "bond_dissociation_enthalpy_kcal_per_mol": 92.0}
{"substituent": "methyl", "molecule": "CCCCCCN(C)C", "product": "CCCCC[CH]N(C)C + [H]", "bond_dissociation_enthalpy_kcal_per_mol": 92.1}
{"substituent": "H", "molecule": "CCCCCN(C)C", "product": "CCCC[CH]N(C)C + [H]", "bond_dissociation_enthalpy_kcal_per_mol": 92.1}
{"substituent": "cyclopropyl", "molecule": "CN(C)CCCCCC1CC1", "product": "CN(C)[CH]CCCCC1CC1 + [H]", "bond_dissociation_enthalpy_kcal_per_mol": 92.1}
{"substituent": "ethynyl", "molecule": "C#CCCCCCN(C)C", "product": "C#CCCCC[CH]N(C)C + [H]", "bond_dissociation_enthalpy_kcal_per_mol": 92.1}
{"substituent": "fluoro", "molecule": "CN(C)CCCCCF", "product": "CN(C)[CH]CCCCF + [H]", "bond_dissociation_enthalpy_kcal_per_mol": 92.1}
{"substituent": "methoxycarbonyl", "molecule": "COC(=O)CCCCCN(C)C", "product": "COC(=O)CCCC[CH]N(C)C + [H]", "bond_dissociation_enthalpy_kcal_per_mol": 92.1}
{"substituent": "cyano", "molecule": "CN(C)CCCCCC#N", "product": "CN(C)[CH]CCCCC#N + [H]", "bond_dissociation_enthalpy_kcal_per_mol": 92.1}
{"substituent": "acetoxy", "molecule": "CC(=O)OCCCCCN(C)C", "product": "CC(=O)OCCCC[CH]N(C)C + [H]", "bond_dissociation_enthalpy_kcal_per_mol": 92.2}
{"substituent": "methoxy", "molecule": "COCCCCCN(C)C", "product": "COCCCC[CH]N(C)C + [H]", "bond_dissociation_enthalpy_kcal_per_mol": 92.3}
{"substituent": "aminomethyl", "molecule": "CN(C)CCCCCCN", "product": "CN(C)[CH]CCCCCN + [H]", "bond_dissociation_enthalpy_kcal_per_mol": 92.3}
{"substituent": "methylsulfonyl", "molecule": "CN(C)CCCCCS(C)(=O)=O", "product": "CN(C)[CH]CCCCS(C)(=O)=O + [H]", "bond_dissociation_enthalpy_kcal_per_mol": 92.4}
{"substituent": "carbamoyl", "molecule": "CN(C)CCCCCC(N)=O", "product": "CN(C)[CH]CCCCC(N)=O + [H]", "bond_dissociation_enthalpy_kcal_per_mol": 93.2}

Proton affinity

{"substituent": "trifluoromethyl", "molecule": "NC(=O)c1ccnc(C(F)(F)F)n1", "product": "NC(=O)c1ccnc(C(F)(F)F)[nH+]1", "proton_affinity_kcal_per_mol": 202.0}
{"substituent": "fluoro", "molecule": "NC(=O)c1ccnc(F)n1", "product": "NC(=O)c1ccnc(F)[nH+]1", "proton_affinity_kcal_per_mol": 202.0}
{"substituent": "methylsulfonyl", "molecule": "CS(=O)(=O)c1nccc(C(N)=O)n1", "product": "CS(=O)(=O)c1nccc(C(N)=O)[nH+]1", "proton_affinity_kcal_per_mol": 206.1}
{"substituent": "chloro", "molecule": "NC(=O)c1ccnc(Cl)n1", "product": "NC(=O)c1ccnc(Cl)[nH+]1", "proton_affinity_kcal_per_mol": 206.3}
{"substituent": "ethynyl", "molecule": "C#Cc1nccc(C(N)=O)n1", "product": "C#Cc1nccc(C(N)=O)[nH+]1", "proton_affinity_kcal_per_mol": 212.0}
{"substituent": "mercapto", "molecule": "NC(=O)c1ccnc(S)n1", "product": "NC(=O)c1ccnc(S)[nH+]1", "proton_affinity_kcal_per_mol": 212.0}
{"substituent": "hydroxy", "molecule": "NC(=O)c1ccnc(O)n1", "product": "NC(=O)c1ccnc(O)[nH+]1", "proton_affinity_kcal_per_mol": 212.6}
{"substituent": "methoxycarbonyl", "molecule": "COC(=O)c1nccc(C(N)=O)n1", "product": "COC(=O)c1nccc(C(N)=O)[nH+]1", "proton_affinity_kcal_per_mol": 213.9}
{"substituent": "carbamoyl", "molecule": "NC(=O)c1ccnc(C(N)=O)n1", "product": "NC(=O)c1ccnc(C(N)=O)[nH+]1", "proton_affinity_kcal_per_mol": 214.5}
{"substituent": "acetoxy", "molecule": "CC(=O)Oc1nccc(C(N)=O)n1", "product": "CC(=O)Oc1nccc(C(N)=O)[nH+]1", "proton_affinity_kcal_per_mol": 214.8}
{"substituent": "methylthio", "molecule": "CSc1nccc(C(N)=O)n1", "product": "CSc1nccc(C(N)=O)[nH+]1", "proton_affinity_kcal_per_mol": 216.6}
{"substituent": "hydroxymethyl", "molecule": "NC(=O)c1ccnc(CO)n1", "product": "NC(=O)c1ccnc(CO)[nH+]1", "proton_affinity_kcal_per_mol": 217.1}
{"substituent": "methoxy", "molecule": "COc1nccc(C(N)=O)n1", "product": "COc1nccc(C(N)=O)[nH+]1", "proton_affinity_kcal_per_mol": 217.3}
{"substituent": "isopropyl", "molecule": "CC(C)c1nccc(C(N)=O)n1", "product": "CC(C)c1nccc(C(N)=O)[nH+]1", "proton_affinity_kcal_per_mol": 218.3}
{"substituent": "amino", "molecule": "NC(=O)c1ccnc(N)n1", "product": "NC(=O)c1ccnc(N)[nH+]1", "proton_affinity_kcal_per_mol": 218.8}
{"substituent": "phenyl", "molecule": "NC(=O)c1ccnc(-c2ccccc2)n1", "product": "NC(=O)c1ccnc(-c2ccccc2)[nH+]1", "proton_affinity_kcal_per_mol": 219.1}
{"substituent": "tert-butyl", "molecule": "CC(C)(C)c1nccc(C(N)=O)n1", "product": "CC(C)(C)c1nccc(C(N)=O)[nH+]1", "proton_affinity_kcal_per_mol": 220.0}
{"substituent": "benzyl", "molecule": "NC(=O)c1ccnc(Cc2ccccc2)n1", "product": "NC(=O)c1ccnc(Cc2ccccc2)[nH+]1", "proton_affinity_kcal_per_mol": 221.1}
{"substituent": "aminomethyl", "molecule": "NCc1nccc(C(N)=O)n1", "product": "NCc1nccc(C(N)=O)[nH+]1", "proton_affinity_kcal_per_mol": 222.7}
{"substituent": "acetamido", "molecule": "CC(=O)Nc1nccc(C(N)=O)n1", "product": "CC(=O)Nc1nccc(C(N)=O)[nH+]1", "proton_affinity_kcal_per_mol": 223.1}